**Computed effects of one substituent (gas phase, 298.15 K, ±2 kJ/mol)**

Bond dissociation enthalpy

substituent      molecule               product                   bond dissociation enthalpy (kJ/mol)
methylthio       COCC(=O)N(C)CSC        COC[C]=O + C[N]CSC        382
methoxycarbonyl  COCC(=O)N(C)CC(=O)OC   COC[C]=O + C[N]CC(=O)OC   392
bromo            COCC(=O)N(C)CBr        COC[C]=O + C[N]CBr        387
fluoro           COCC(=O)N(C)CF         COC[C]=O + C[N]CF         384
cyclopropyl      COCC(=O)N(C)CC1CC1     COC[C]=O + C[N]CC1CC1     379
aminomethyl      COCC(=O)N(C)CCN        COC[C]=O + C[N]CCN        375
phenyl           COCC(=O)N(C)Cc1ccccc1  COC[C]=O + C[N]Cc1ccccc1  383
acetyl           COCC(=O)N(C)CC(C)=O    COC[C]=O + C[N]CC(C)=O    386

substituent    molecule            product                      bond dissociation enthalpy (kJ/mol)
chloro         O=C(NCO)OCCl        [O]C(=O)NCO + [CH2]Cl        359
ethyl          CCCOC(=O)NCO        [CH2]CC + [O]C(=O)NCO        381
hydroxymethyl  O=C(NCO)OCCO        [O]C(=O)NCO + [CH2]CO        383
methyl         CCOC(=O)NCO         [CH2]C + [O]C(=O)NCO         381
tert-butyl     CC(C)(C)COC(=O)NCO  [CH2]C(C)(C)C + [O]C(=O)NCO  385
acetamido      CC(=O)NCOC(=O)NCO   [CH2]NC(C)=O + [O]C(=O)NCO   370
carbamoyl      NC(=O)COC(=O)NCO    [CH2]C(N)=O + [O]C(=O)NCO    361
phenyl         O=C(NCO)OCc1ccccc1  [O]C(=O)NCO + [CH2]c1ccccc1  326

Hydrolysis of the C(=O)-N bond with O

substituent      molecule                       product                            reaction enthalpy (kJ/mol)
tert-butyl       CC(C)(C)C(N)C(=O)NCc1ccccc1    CC(C)(C)C(N)C(=O)O + NCc1ccccc1    38
trifluoromethyl  NC(C(=O)NCc1ccccc1)C(F)(F)F    NC(C(=O)O)C(F)(F)F + NCc1ccccc1    40
fluoro           NC(F)C(=O)NCc1ccccc1           NC(F)C(=O)O + NCc1ccccc1           37
mercapto         NC(S)C(=O)NCc1ccccc1           NC(S)C(=O)O + NCc1ccccc1           38
acetoxy          CC(=O)OC(N)C(=O)NCc1ccccc1     CC(=O)OC(N)C(=O)O + NCc1ccccc1     41
methylsulfonyl   CS(=O)(=O)C(N)C(=O)NCc1ccccc1  CS(=O)(=O)C(N)C(=O)O + NCc1ccccc1  51
methylthio       CSC(N)C(=O)NCc1ccccc1          CSC(N)C(=O)O + NCc1ccccc1          41
hydroxymethyl    NC(CO)C(=O)NCc1ccccc1          NC(CO)C(=O)O + NCc1ccccc1          39